**Electron affinities of radicals (calculated, gas phase, 298.15 K, ±2 kJ/mol)**

radical,anion,electron affinity (kJ/mol)
[CH2]C(=O)N(C)CC1CO1,[CH2-]C(=O)N(C)CC1CO1,166.9